Geometry, computed (isolated molecules, Å, at the energy minimum)

C=C[C@H](O)C[C@H](C=C)[C@@H]1CO1, C9H14O2:

25
C=C[C@H](O)C[C@H](C=C)[C@@H]1CO1
C -0.830 0.138 1.075
H -2.432 1.623 0.842
C 1.722 0.221 -1.874
H 2.431 -0.480 -2.300
C 1.632 1.447 -2.391
C 0.187 -1.570 -1.224
H 0.510 -2.749 0.598
C -1.787 1.174 1.589
H 0.553 0.421 2.405
H -0.744 -3.456 -0.549
H -0.804 0.979 -0.897
C 0.903 -0.332 -0.741
H -2.575 2.334 3.153
O 1.017 -2.705 -1.471
C -1.874 1.568 2.858
H 1.590 -0.663 0.043
H -1.262 1.123 3.629
H 0.941 2.186 -2.011
H 2.262 1.744 -3.216
H -1.401 -0.745 0.778
O 0.057 -0.334 2.075
H -0.565 -1.404 -1.992
H 0.465 1.575 0.156
C 0.076 -2.767 -0.393
C -0.075 0.671 -0.142

Rotational constants (GHz): 1.532, 0.697, 0.528

C=C[C@H](CC#N)C[C@H](O)C=C, C9H13NO:

24
C=C[C@H](CC#N)C[C@H](O)C=C
H 1.534 1.111 -2.342
C 1.187 0.135 -0.692
N -2.072 -2.277 2.429
H -1.080 0.700 1.982
H 3.583 0.634 0.520
H 2.490 -1.485 -1.414
H -3.375 -0.467 0.214
H 4.504 -0.799 -0.196
C 2.482 -0.610 -0.772
C 3.583 -0.239 -0.119
O 0.800 0.608 -1.984
H 1.301 0.981 -0.007
C -1.345 2.354 0.723
C -2.245 -1.722 1.430
H -1.485 2.725 -0.284
H -1.485 0.467 -1.057
C -2.423 -0.997 0.171
C 0.056 -0.753 -0.208
H -1.303 3.080 1.522
C -1.227 1.050 0.964
H -0.049 -1.586 -0.909
H 0.328 -1.173 0.763
H -2.482 -1.727 -0.637
C -1.276 -0.008 -0.098

Rotational constants (GHz): 1.452, 0.644, 0.546

C=C[C@H](CC#N)C[C@@H](O)C=C, C9H13NO:

24
C=C[C@H](CC#N)C[C@@H](O)C=C
C 2.207 0.445 0.562
H -0.065 2.677 0.215
C -2.221 1.004 0.486
H -1.952 -0.866 1.372
C -1.251 -2.721 -1.414
H 1.808 1.881 -0.931
C -1.386 -1.420 -1.167
H -0.690 0.332 1.705
C 2.406 0.517 1.876
C 1.237 1.289 -0.205
H -0.478 -3.305 -0.932
C 0.258 0.427 -1.009
H -2.169 -0.855 -1.664
H -0.455 1.087 -1.512
N -2.867 1.874 0.081
H 0.822 -0.075 -1.798
C -1.342 -0.075 0.936
H 2.768 -0.264 -0.037
H 1.865 1.228 2.482
H 3.126 -0.126 2.361
H -1.905 -3.235 -2.103
O 0.582 2.162 0.702
H 0.211 -1.334 0.222
C -0.507 -0.647 -0.228

Rotational constants (GHz): 1.328, 0.866, 0.631

C=C[C@H](CC(C)=O)C[C@H](O)C=C, C10H16O2:

28
C=C[C@H](CC(C)=O)C[C@H](O)C=C
H 1.062 1.714 -0.764
H 3.861 -0.828 -2.566
O -1.815 0.484 0.283
C 0.306 0.931 -0.693
H -0.738 -1.532 -1.158
H 0.624 -2.528 -0.682
C -0.643 1.296 0.438
H 1.645 -0.390 0.346
H -1.541 -3.635 0.517
C 1.032 -0.414 -0.558
H -1.998 -2.856 2.053
C -1.721 -2.683 1.018
H -1.090 4.630 1.336
C -0.809 3.589 1.400
C 1.933 -0.595 -1.744
C -0.487 -1.824 0.946
C -1.021 2.743 0.393
H -0.338 3.255 2.315
H 1.445 -0.638 -2.714
C 0.082 -1.607 -0.441
O 0.050 -1.385 1.940
H -2.531 -2.183 0.488
H -0.169 1.073 1.399
H -1.497 3.082 -0.522
H -0.265 0.949 -1.627
H 3.776 -0.660 -0.727
C 3.260 -0.699 -1.677
H -2.413 0.709 1.000

Rotational constants (GHz): 0.943, 0.722, 0.474